Proton affinities of COc1cc(S)nc(F)n1 (calculated, gas phase, 298.15 K, ±0.5 kcal/mol):

ion formed	atom	proton affinity (kcal/mol)
COc1cc(S)[nH+]c(F)n1	N	211.0
COc1cc(S)nc(F)[nH+]1	N	209.6
COc1cc([SH2+])nc(F)n1	S	178.3
C[OH+]c1cc(S)nc(F)n1	O	172.8